**Conformers (computed, gas phase, atoms numbered as in the SMILES, hydrogens last, machine-learned potential, ±0.1 kcal/mol)**

**C(=C\[C@@H]1COCCCS1)/C[C@@H]1CCCOC1**

| conformer | shape | ΔE (kcal/mol) |
| --- | --- | --- |
| 1 | C1-C2-C3-C4 -127°; C2-C1-C10-C11 113°; C1-C10-C11-C12 -59°; C10 on C11 axial | 0.00 |
| 2 | C1-C2-C3-C4 -120°; C2-C1-C10-C11 119°; C1-C10-C11-C12 -59°; C10 on C11 axial | 0.03 |
| 3 | C1-C2-C3-C4 -119°; C2-C1-C10-C11 119°; C1-C10-C11-C12 -63°; C10 on C11 equatorial | 0.49 |
| 4 | C1-C2-C3-C4 8°; C2-C1-C10-C11 122°; C1-C10-C11-C12 -59°; C10 on C11 axial | 0.86 |
| 5 | C1-C2-C3-C4 1°; C2-C1-C10-C11 -108°; C1-C10-C11-C12 -52°; C10 on C11 axial | 0.94 |

**C(=C\[C@@H]1COCCCS1)/C[C@H]1CCCOC1**

| conformer | shape | ΔE (kcal/mol) |
| --- | --- | --- |
| 1 | C1-C2-C3-C4 9°; C2-C1-C10-C11 -118°; C1-C10-C11-C12 62°; C10 on C11 equatorial | 0.00 |
| 2 | C1-C2-C3-C4 9°; C2-C1-C10-C11 119°; C1-C10-C11-C12 176°; C10 on C11 equatorial | 0.29 |
| 3 | C1-C2-C3-C4 -116°; C2-C1-C10-C11 -112°; C1-C10-C11-C12 176°; C10 on C11 equatorial | 0.33 |
| 4 | C1-C2-C3-C4 -117°; C2-C1-C10-C11 11°; C1-C10-C11-C12 71°; C10 on C11 equatorial | 0.69 |
| 5 | C1-C2-C3-C4 12°; C2-C1-C10-C11 -114°; C1-C10-C11-C12 -61°; C10 on C11 equatorial | 1.00 |

**C(=C/[C@@H]1COc2cnccc21)/c1ccccc1**

| conformer | shape | ΔE (kcal/mol) |
| --- | --- | --- |
| 1 | C1-C2-C3-C4 -135°; C2-C1-C12-C13 -41° | 0.00 |
| 2 | C1-C2-C3-C4 -111°; C2-C1-C12-C13 -137° | 1.01 |
| 3 | C1-C2-C3-C4 -50°; C2-C1-C12-C13 -43° | 2.35 |
| 4 | C1-C2-C3-C4 93°; C2-C1-C12-C13 132° | 2.72 |